Computed bond lengths and angles of CCO[C@]12CCC[C@]1(F)N[C@@H](C(C)(C)C)CCN2 (isolated molecules, atoms numbered as in the SMILES, hydrogens last)

bond	length (Å)
C1-C2	1.510
C2-O3	1.423
O3-C4	1.414
C4-C5	1.527
C5-C6	1.527
C6-C7	1.542
C7-C8	1.532
C8-F9	1.420
C8-N10	1.413
N10-C11	1.464
C11-C12	1.550
C12-C13	1.526
C12-C14	1.529
C12-C15	1.531
C11-C16	1.528
C16-C17	1.529
C17-N18	1.458
C8-C4	1.556
N18-C4	1.439

angle	value (degrees)
C1-C2-O3	107.3
C2-O3-C4	115.6
O3-C4-C5	112.4
O3-C4-C8	103.2
O3-C4-N18	110.5
C5-C4-C8	101.7
C5-C4-N18	111.0
C8-C4-N18	117.7
C4-C5-C6	103.8
C5-C6-C7	105.0
C6-C7-C8	106.6
C7-C8-F9	106.6
C7-C8-N10	112.3
C7-C8-C4	104.9